Bond dissociation enthalpies, computed (gas phase, 298.15 K, machine-learned potential, ±0.5 kcal/mol)

C#CCC=CCCN

bond	radicals formed	bond dissociation enthalpy (kcal/mol)
C-C	C#CCC=C[CH2] + [CH2]N	68.6
C-H	C#C[CH]C=CCCN + hydrogen atom, [H]	78.7
C-N	C#CCC=CC[CH2] + amino radical, [NH2]	86.5
C-H	C#CCC=C[CH]CN + hydrogen atom, [H]	87.1
C-C	C#C[CH2] + [CH]=CCCN	89.9
C-H	C#CCC=CC[CH]N + hydrogen atom, [H]	91.8
N-H	C#CCC=CCC[NH] + hydrogen atom, [H]	100.4
C-C	[CH]=CCC#C + [CH2]CN	102.7
C-H	C#CCC=[C]CCN + hydrogen atom, [H]	108.8
C-H	C#CC[C]=CCCN + hydrogen atom, [H]	110.0
C-C	[C]#C + [CH2]C=CCCN	110.3
C-H	[C]#CCC=CCCN + hydrogen atom, [H]	133.3

C#CCC=CO[N+](=O)[O-]

bond	radicals formed	bond dissociation enthalpy (kcal/mol)
N-O	C#CCC=C[O] + O=[N+][O-]	14.0
C-H	C#C[CH]C=CO[N+](=O)[O-] + hydrogen atom, [H]	78.5
C-C	C#C[CH2] + [CH]=CO[N+](=O)[O-]	92.7
C-O	[CH]=CCC#C + [O][N+](=O)[O-]	93.4
C-C	[C]#C + [CH2]C=CO[N+](=O)[O-]	108.8
C-H	C#CCC=[C]O[N+](=O)[O-] + hydrogen atom, [H]	111.7
C-H	C#CC[C]=CO[N+](=O)[O-] + hydrogen atom, [H]	112.7
C-H	[C]#CCC=CO[N+](=O)[O-] + hydrogen atom, [H]	133.7